## Geometry (computed, isolated molecules, Å, at the energy minimum)

18
C4H8BNO4
O 3.06 0.66 0.24
H -4.41 0.51 0.56
H -1.40 1.87 1.04
H -1.32 -1.42 0.40
H 1.26 -1.65 0.39
O -2.35 1.66 1.00
H 0.96 -1.26 -1.28
O 3.35 -0.93 -1.31
N 0.29 1.27 0.65
C 1.22 -0.82 -0.32
C 2.61 -0.25 -0.41
H -1.40 -0.65 -1.14
B -2.49 0.45 0.43
H 4.23 -0.54 -1.29
C -1.27 -0.43 -0.07
C 0.12 0.12 0.13
H 1.28 1.49 0.74
O -3.73 -0.08 0.24

Structure: N=C(CB(O)O)CC(=O)O